## Vibrations of CC(C)CO/C=C/Br, C6H11BrO (computed, isolated molecules, harmonic)

Vibrational wavenumbers, cm⁻¹: 49, 93, 100, 172, 212, 220, 238, 261, 314, 360, 420, 451, 549, 747, 826, 865, 932, 938, 955, 967, 995, 1017, 1167, 1192, 1205, 1219, 1261, 1286, 1335, 1352, 1381, 1409, 1420, 1433, 1495, 1498, 1512, 1518, 1522, 1663, 2995, 3030, 3031, 3038, 3052, 3102, 3107, 3119, 3132, 3212, 3255
Zero-point energy: 4.378 eV
Entropy at 298.15 K (vibrations below 60 cm^-1 counted as 60): 417.1 J/(mol K)
Rotational constants (GHz): 5.080, 0.377, 0.361